Computed reaction energies (gas phase, 298.15 K, ±0.02 eV)

reaction	type	heat of reaction (eV)	Gibbs energy of reaction (eV)
Clc1nccs1 + nitric acid (O[N+](=O)[O-]) ⇌ O=[N+]([O-])c1csc(Cl)n1 + water (O)	nitration of the aromatic ring with nitric acid	-1.080	-1.027
Clc1nccs1 + nitric acid (O[N+](=O)[O-]) ⇌ O=[N+]([O-])c1cnc(Cl)s1 + water (O)	nitration of the aromatic ring with nitric acid	-1.000	-0.946
Clc1nccs1 + chlorine (ClCl) ⇌ Clc1cnc(Cl)s1 + hydrogen chloride (Cl)	chlorination of the aromatic ring	-1.038	-1.023
Clc1nccs1 + chlorine (ClCl) ⇌ Clc1csc(Cl)n1 + hydrogen chloride (Cl)	chlorination of the aromatic ring	-1.167	-1.148